**Geometry, computed (isolated molecules, Å, at the energy minimum)**

CS(=O)(=O)COCOCCc1ccccc1, C11H16O4S

32
CS(=O)(=O)COCOCCc1ccccc1 C11H16O4S
H 0.26 3.44 -0.91
S 2.39 -0.04 0.26
C -1.31 1.66 1.12
O 1.08 1.68 -1.30
H 1.46 -0.22 -1.89
H 0.83 2.57 0.55
H -2.78 0.49 2.13
C 1.16 0.32 -0.99
H 4.12 0.13 -1.32
C -2.01 -0.65 0.48
C -1.15 -1.50 1.17
C -2.45 0.65 1.10
H -1.62 2.58 1.63
H 4.64 0.50 0.34
H -0.44 1.25 1.65
O 2.54 -1.47 0.33
H -3.28 1.07 0.55
H 0.03 -3.29 1.11
H 0.22 -0.10 -0.61
C 3.87 0.65 -0.41
O 2.05 0.70 1.45
H 3.71 1.71 -0.59
C -2.38 -0.98 -0.82
C -1.03 -2.97 -0.73
H -3.04 -0.32 -1.37
C -1.90 -2.14 -1.42
H -2.19 -2.38 -2.43
O -0.96 1.96 -0.23
H -0.64 -3.87 -1.20
H -0.84 -1.25 2.18
C -0.66 -2.65 0.57
C 0.32 2.48 -0.41

Rotational constants (GHz): 0.656, 0.419, 0.323

COCNS(=O)(=O)CC(F)(F)F, C4H8F3NO3S

20
COCNS(=O)(=O)CC(F)(F)F C4H8F3NO3S
O 2.69 0.88 0.28
O -1.20 -1.11 -0.88
H -2.82 -1.26 0.32
H -1.28 -1.31 1.20
C 0.01 1.93 1.24
C 0.27 1.69 -0.23
H -0.62 1.27 -0.69
F -0.06 0.78 1.93
O 1.76 0.66 -2.02
H 0.18 -2.64 -0.86
C 0.11 -1.57 -1.07
H 0.36 -1.38 -2.11
F 0.95 2.68 1.81
C -1.80 -1.63 0.29
N 1.12 -0.92 -0.26
H 0.52 2.65 -0.70
S 1.62 0.59 -0.61
H 1.15 -1.13 0.73
F -1.16 2.55 1.40
H -1.82 -2.72 0.26

Rotational constants (GHz): 1.006, 0.755, 0.521

C#CC/C=C/OP(=O)(O)O, C5H7O4P

17
C#CC/C=C/OP(=O)(O)O C5H7O4P
O -0.70 2.72 -0.44
H 1.45 -2.59 1.65
H 1.38 -2.95 -0.06
H 0.64 0.53 0.14
C 1.34 -2.13 0.67
O -1.45 0.37 0.29
H -0.88 -2.08 0.74
H 4.21 0.16 0.06
C 3.39 -0.49 0.23
H -3.14 2.71 0.65
C -0.00 -1.46 0.58
O -1.96 1.12 -1.99
P -1.71 1.68 -0.54
O -3.16 2.07 -0.06
C -0.17 -0.17 0.31
C 2.47 -1.24 0.43
H -1.71 1.75 -2.66

Rotational constants (GHz): 2.525, 0.549, 0.503

C1C[C@@H](C[C@@H]2SCC[C@@H]3COCO[C@@H]32)CO1, C12H20O3S

36
C1C[C@@H](C[C@@H]2SCC[C@@H]3COCO[C@@H]32)CO1 C12H20O3S
H -0.75 0.92 0.28
H -0.45 2.95 -1.05
C -0.05 3.31 -3.17
H -2.18 -2.70 2.16
H 0.73 -4.14 0.68
H 0.11 -0.57 4.11
H 1.22 -1.31 2.97
S 1.53 0.81 0.95
O 0.51 2.44 -4.16
H -0.90 3.83 -3.61
H 1.73 1.11 3.27
H 1.82 0.89 -3.87
H -1.35 -2.53 3.72
C 0.31 0.03 -1.37
C -0.02 -3.39 0.90
C 0.90 0.79 2.64
H 0.70 4.04 -2.87
H 0.10 1.53 2.74
O 0.47 -2.16 0.47
H 0.11 0.43 -3.96
C 0.41 -0.59 3.06
H 1.57 1.75 -1.66
C 0.65 1.34 -2.07
H -0.59 -0.39 -1.83
C -0.78 -1.06 2.22
O -0.25 -3.43 2.28
C -1.23 -2.46 2.64
H 1.12 -0.69 -1.51
H -1.61 -0.37 2.36
C 0.81 1.18 -3.58
H -1.41 1.96 -2.17
H -1.40 -1.37 0.19
C -0.43 2.41 -2.00
C 0.04 0.18 0.13
C -0.46 -1.12 0.72
H -0.96 -3.61 0.37

Rotational constants (GHz): 1.018, 0.249, 0.222

C1C[C@@H](C[C@@H]2SCC[C@H]3COCO[C@@H]32)CO1, C12H20O3S

36
C1C[C@@H](C[C@@H]2SCC[C@H]3COCO[C@@H]32)CO1 C12H20O3S
H -3.54 -0.09 -1.92
C -2.05 -0.81 0.75
H 3.11 -1.44 -0.90
H 2.19 2.31 -1.20
H -0.12 -0.39 2.74
S -0.25 1.71 1.56
H -2.54 -0.95 2.84
O -3.23 -1.92 -1.05
H -4.14 -0.63 0.28
H -3.68 -2.23 0.89
C -1.58 0.21 -0.29
C 0.93 -0.22 -0.09
H -1.00 0.86 3.61
C 2.31 0.40 -0.10
H -0.03 1.57 -0.76
O -1.54 -0.40 -1.57
C 4.13 1.32 -1.31
C 2.61 1.31 -1.30
H 2.46 0.97 0.81
C 3.43 -0.63 -0.24
H 2.22 0.85 -2.21
H 4.56 1.46 -2.30
H 0.79 -0.80 -1.01
O 4.54 0.05 -0.81
C -2.19 -0.19 2.13
H -2.30 1.03 -0.31
C -3.36 -1.40 0.26
H -2.71 -1.35 -2.91
H 0.86 -0.93 0.74
C -2.80 -0.91 -1.92
H -1.31 -1.62 0.79
C -0.88 0.39 2.63
H -2.94 0.60 2.10
H 4.52 2.10 -0.64
H 3.73 -1.06 0.71
C -0.20 0.80 -0.01

Rotational constants (GHz): 0.794, 0.278, 0.235